Heats of reaction (calculated, gas phase, 298.15 K, machine-learned potential, ±0.03 eV):

| reaction | heat of reaction (eV) | Gibbs energy of reaction (eV) |
| --- | --- | --- |
| COC(O)(C(C)=O)n1ncc(C#N)c1C -> CC(=O)C(=O)n1ncc(C#N)c1C + methanol (CO) | 0.526 | -0.047 |
| CC(=O)C(O)(O)n1ncc(C#N)c1C -> CC(=O)C(=O)n1ncc(C#N)c1C + water (O) | 0.358 | -0.158 |
| CN=C(C)C(=O)n1ncc(C#N)c1C + water (O) -> CC(=O)C(=O)n1ncc(C#N)c1C + methylamine (CN) | 0.147 | 0.094 |
| ethane (CC) + Cc1c(C#N)cnn1C(=O)C=O -> CC(=O)C(=O)n1ncc(C#N)c1C + methane (C) | -0.521 | -0.492 |